## Geometry (calculated, isolated molecules, Å, at the energy minimum)

48
C15H24N4O5
C -2.8518 1.8628 1.6018
H 2.1743 2.4857 -0.7093
O 2.2459 -2.6391 -0.2411
C -0.9407 -1.1218 0.7081
H -1.9354 -1.0206 4.7795
C 1.3882 -0.1942 0.0288
H -0.5191 -2.0663 4.5372
H -0.1597 3.5082 -0.4366
H 0.7130 2.2662 -3.9363
H 1.3629 -0.7284 2.6574
H -3.2189 0.4879 3.1315
H 0.6629 -0.2116 -4.4409
C 2.7935 -0.2189 -2.0941
N 0.1663 2.5509 -0.4506
C -0.1456 0.2582 -3.8757
O 0.2900 -3.5494 -0.0270
H -1.3523 -0.1888 -2.1602
C 0.2967 1.5540 -3.2207
H -1.3200 -0.2753 0.1388
C 1.3460 1.3570 -2.1407
H -3.8897 2.1423 1.4912
C -0.8617 -0.9361 2.2340
O -1.7403 -1.8347 2.8705
H 0.4230 2.3062 0.4981
H -2.1451 -2.7722 4.6060
O 2.0047 0.5896 0.7156
N 1.0578 -2.6135 0.0594
C -2.4709 0.9618 2.5066
N 1.3360 2.5151 -1.2752
C -1.5692 -1.9153 4.2704
O 0.5065 -1.0975 -1.9868
H -0.3772 1.1404 2.1220
H 2.8304 1.2519 -3.6104
H -0.5692 2.0263 -2.7554
H 2.8135 -1.0063 -2.8453
H 3.5973 -0.3653 -1.3759
H -0.9666 0.4452 -4.5683
C 0.5819 -1.3254 0.6649
C -1.0581 0.5067 2.6920
C 1.3787 -0.1067 -1.4846
H -1.0164 -1.6054 -3.1720
H -1.4631 -2.0367 0.4415
C -0.5961 -0.6815 -2.7822
H -2.1349 2.3343 0.9413
C 0.6254 -1.3864 2.2046
H -0.7576 0.5920 3.7393
H 0.7417 -2.4089 2.5586
N 2.7231 1.1634 -2.6096

Structure: C=CC[C@@]1(OC)C[C@](C(=O)[C@]23CN[C@@]2(NN)CCCO3)([N+](=O)[O-])C1

28
C11H14N2O
H 2.0035 -0.8444 -1.5683
H -1.8920 1.7978 0.5500
C -2.5471 0.4119 -0.9518
H -3.0307 -1.3872 -2.1615
H 4.2516 2.0506 1.6383
C -4.0355 0.2155 -0.9972
H -4.5735 0.2913 -0.0634
C -1.9081 0.7220 0.3733
N 4.0002 1.5761 -0.3450
H -3.0241 -1.6592 -0.3561
C -3.1140 -0.9604 -1.1739
C 1.1972 -1.4195 0.9976
C -0.2700 -0.9916 0.9951
H 2.6732 0.3473 2.4953
C 3.7323 1.3957 0.9507
H -4.5697 0.5808 -1.8602
C 2.8475 0.4384 1.4319
N -0.5461 0.2285 0.4831
C 2.1928 -0.3994 0.5328
O -1.1214 -1.7398 1.4445
C 2.4747 -0.2206 -0.8201
H -2.4806 0.2536 1.1729
C 3.3721 0.7689 -1.2037
H -2.0978 0.8978 -1.8082
H 0.2076 0.7717 0.1015
H 3.6006 0.9201 -2.2508
H 1.4126 -1.7328 2.0181
H 1.2448 -2.3132 0.3751

Structure: O=C(Cc1ccncc1)NCC1CC1

53
C13H31FN6OSi
O -0.8821 -0.5530 -2.1498
C 0.2900 -0.5277 -2.9715
N 0.7012 -5.5797 1.9132
H 0.8544 3.9134 -1.5661
C 0.3176 -3.1808 1.7769
C -2.3472 1.5949 0.5466
C 0.1211 -2.0469 2.7867
C -0.5885 -0.8851 -0.7928
H -0.7381 -4.1783 0.2458
C -0.1394 -0.6832 2.1618
C -0.8187 2.7598 -1.7145
H -0.2357 4.9500 -3.2590
H 1.3534 -3.1539 1.3987
H -1.6111 -2.8097 0.8744
H -0.7287 -2.3149 3.4192
H 1.0395 4.1728 -3.9357
H 2.2119 -0.5872 -1.0341
H 0.5270 -4.3463 3.4275
H 0.9367 -2.4711 -0.7868
H -0.0172 5.0065 1.7100
H 1.5230 -5.3204 1.3725
N 0.1564 4.0346 -3.4633
H 0.0323 -5.9837 1.2735
N -0.4616 4.3425 1.0901
H -1.1287 -0.6877 1.7095
C -0.1450 -2.3588 -0.6773
C 0.2748 3.0657 1.0802
H 1.5722 -1.1355 0.9353
H -2.7901 2.5802 0.6988
F 1.7536 0.6873 1.6766
H 1.0013 -1.9987 3.4333
H -0.5898 -2.8398 -1.5497
Si -0.6008 1.8505 -0.0688
H 2.2178 1.1568 -0.8768
C 0.3719 0.1943 -0.2164
H -1.2368 2.0708 -2.4494
C -0.6169 -3.1417 0.5627
C 0.9069 -0.2905 1.1259
N 0.1093 -4.4310 2.5102
H -0.0649 -0.3021 -3.9731
C 1.5949 0.3106 -1.1649
H -2.3966 1.0648 1.4967
H -1.5813 3.5386 -1.5528
H 0.2548 2.6567 2.0910
H -2.9556 1.0572 -0.1817
H -1.5589 -0.8158 -0.2987
H 0.7439 -1.5232 -2.9659
H -0.4702 4.7678 0.1724
H 1.3366 3.1599 0.8213
H 0.9704 1.3822 -2.7660
N 1.2669 0.4317 -2.5726
H -0.1558 0.0878 2.9331
N 0.4197 3.3096 -2.2563

Structure: C[Si@](CN)(CNN)[C@]12CNCO[C@H]1CC[C@H](NN)CC[C@@H]2F